## Electron affinities of radicals (calculated, gas phase, 298.15 K, machine-learned potential, ±2 kJ/mol)

| radical | anion | electron affinity (kJ/mol) |
| --- | --- | --- |
| Cc1scnc1C=N[O] | Cc1scnc1C=N[O-] | 188.5 |
| Cc1snnc1C[O] | Cc1snnc1C[O-] | 243.4 |